Proton affinities (computed, gas phase, 298.15 K, ±0.6 kcal/mol)

**N#CCC(=C[SiH3])C1CC1**

ion formed: atom; proton affinity (kcal/mol)
- [NH+]#CCC(=C[SiH3])C1CC1: N; 191.5

**N#CCC(=Cc1cccs1)C1CC1**

- [NH+]#CCC(=Cc1cccs1)C1CC1: N; 196.4

**N#Cc1ccc(C(=CB(O)O)C2CC2)cc1**

- [NH+]#Cc1ccc(C(=CB(O)O)C2CC2)cc1: N; 198.4
- N#Cc1ccc(C(=CB(O)[OH2+])C2CC2)cc1: O; 189.3